A relaxed molecule: calculated positions (Å); atoms in no particular order

atom,x (Å),y (Å),z (Å)
H1,3.365,1.613,1.871
H2,1.956,3.071,0.457
C3,2.380,1.286,1.573
C4,-2.831,-1.098,-1.150
C5,1.904,0.048,1.991
O6,-2.641,-1.759,-2.335
C7,-1.484,-0.634,-0.690
H8,2.516,-0.587,2.614
O9,-3.889,-0.952,-0.631
C10,-1.274,-1.740,-2.644
C11,0.636,-0.379,1.611
H12,0.242,-1.334,1.925
O13,-0.862,-2.254,-3.634
C14,-0.131,0.454,0.814
H15,-0.319,2.315,-0.222
C16,0.318,1.693,0.390
C17,-0.561,-1.021,-1.581
O18,-1.418,0.042,0.449
C19,1.589,2.107,0.777
H20,0.503,-0.871,-1.584

SMILES: O=C1C=C(Oc2ccccc2)C(=O)O1